# Reaction enthalpies from bond strengths, calculated (gas phase, 298.15 K, bond dissociation enthalpies in kcal/mol, from a machine-learned potential, ±0.6 kcal/mol)

CC(C)(C)c1cccnc1CN + hydrogen chloride, Cl → CC(C)(C)c1cccnc1C(N)Cl + hydrogen, [H][H]
Broken: C-H in CC(C)(C)c1cccnc1CN 76.0, Cl-H in hydrogen chloride, Cl 103.0
Formed: C-Cl in CC(C)(C)c1cccnc1C(N)Cl 66.2, H-H in hydrogen, [H][H] 104.1
ΔH = 179.0 - 170.3 = 8.7 kcal/mol